# Computed tautomers (isolated molecules, 298.15 K, from a machine-learned potential, ±0.02 eV)

tautomer A: tautomer B, ΔH (A to B) (eV), ΔG (A to B) (eV), B at equilibrium (%)
CC(=O)c1ccnc(C(C)C)c1: C=C(O)c1ccnc(C(C)C)c1, 0.482, 0.499, <1
CC(=O)c1ccnc(C(C)C)c1: C=C(O)C1=CC(=C(C)C)NC=C1, 1.394, 1.359, <1
CC(=O)c1ccnc(C(C)C)c1: C=C(C)C1=CC(=C(C)O)C=CN1, 1.348, 1.323, <1
CC(=O)c1ccnc(C(C)C)c1: C=C(C)C1=CC(C(C)=O)C=CN1, 1.270, 1.258, <1
CC(=O)NC1CN(F)CCO1: CC(O)=NC1CN(F)CCO1, 0.435, 0.484, <1
CC(=O)NC1CN(F)CCO1: C=C(O)NC1CN(F)CCO1, 1.070, 1.124, <1
CC(=O)NC1CCN(Cc2ccccc2)C(=O)C1: CC(O)=NC1CCN(Cc2ccccc2)C(=O)C1, 0.576, 0.571, <1
CC(=O)NC1CCN(Cc2ccccc2)C(=O)C1: C=C(O)NC1CCN(Cc2ccccc2)C(=O)C1, 1.120, 1.138, <1
CC(=O)NC1CCN(Cc2ccccc2)C(=O)C1: CC(O)=NC1C=C(O)N(Cc2ccccc2)CC1, 1.624, 1.627, <1
CC(=O)NC1CCN(Cc2ccccc2)C(=O)C1: C=C(O)NC1C=C(O)N(Cc2ccccc2)CC1, 2.149, 2.167, <1